# Bond lengths and angles (calculated, gas phase, atoms numbered as in the SMILES, hydrogens last)

## O=C(Nc1ccnnc1)N[C@@H]1CC[C@@H]2CSCC[C@@H]2C1

bond: length (Å)
O1=C2: 1.215
C2-N3: 1.388
N3-C4: 1.388
C4:C5: 1.383
C5:C6: 1.393
C6:N7: 1.329
N7:N8: 1.336
N8:C9: 1.321
C2-N10: 1.367
N10-C11: 1.456
C11-C12: 1.520
C12-C13: 1.527
C13-C14: 1.532
C14-C15: 1.527
C15-S16: 1.806
S16-C17: 1.806
C17-C18: 1.522
C18-C19: 1.530
C19-C20: 1.529
C9:C4: 1.404
C20-C11: 1.525
C19-C14: 1.537

angle: value (degrees)
O1-C2-N3: 123.3
O1-C2-N10: 123.4
N3-C2-N10: 113.3
C2-N3-C4: 126.5
N3-C4-C5: 126.2
N3-C4-C9: 117.7
C5-C4-C9: 116.1
C4-C5-C6: 116.2
C5-C6-N7: 125.4
C6-N7-N8: 118.1
N7-N8-C9: 119.7
N8-C9-C4: 124.5
C2-N10-C11: 119.5
N10-C11-C12: 109.6

## O=C(Nc1ccnnc1)N[C@@H]1CC[C@@H]2CSCC[C@H]2C1

bond: length (Å)
O1=C2: 1.215
C2-N3: 1.389
N3-C4: 1.387
C4:C5: 1.383
C5:C6: 1.393
C6:N7: 1.329
N7:N8: 1.336
N8:C9: 1.321
C2-N10: 1.364
N10-C11: 1.459
C11-C12: 1.526
C12-C13: 1.529
C13-C14: 1.525
C14-C15: 1.519
C15-S16: 1.821
S16-C17: 1.815
C17-C18: 1.520
C18-C19: 1.542
C19-C20: 1.525
C9:C4: 1.404
C20-C11: 1.531
C19-C14: 1.533

angle: value (degrees)
O1-C2-N3: 123.3
O1-C2-N10: 123.5
N3-C2-N10: 113.2
C2-N3-C4: 126.6
N3-C4-C5: 126.3
N3-C4-C9: 117.6
C5-C4-C9: 116.1
C4-C5-C6: 116.2
C5-C6-N7: 125.5
C6-N7-N8: 118.1
N7-N8-C9: 119.6
N8-C9-C4: 124.6
C2-N10-C11: 120.2
N10-C11-C12: 108.9

## O=C(Nc1ccnnc1)N[C@@H]1CC[C@H]2CSCC[C@@H]2C1

bond: length (Å)
O1=C2: 1.215
C2-N3: 1.389
N3-C4: 1.388
C4:C5: 1.383
C5:C6: 1.393
C6:N7: 1.329
N7:N8: 1.336
N8:C9: 1.321
C2-N10: 1.368
N10-C11: 1.456
C11-C12: 1.520
C12-C13: 1.524
C13-C14: 1.528
C14-C15: 1.523
C15-S16: 1.804
S16-C17: 1.805
C17-C18: 1.520
C18-C19: 1.526
C19-C20: 1.526
C9:C4: 1.404
C20-C11: 1.524
C19-C14: 1.532

angle: value (degrees)
O1-C2-N3: 123.4
O1-C2-N10: 123.5
N3-C2-N10: 113.1
C2-N3-C4: 126.4
N3-C4-C5: 126.2
N3-C4-C9: 117.7
C5-C4-C9: 116.1
C4-C5-C6: 116.2
C5-C6-N7: 125.4
C6-N7-N8: 118.1
N7-N8-C9: 119.7
N8-C9-C4: 124.5
C2-N10-C11: 119.7
N10-C11-C12: 109.4

## O=C(Nc1ccnnc1)N[C@@H]1CC[C@H]2CSCC[C@H]2C1

bond: length (Å)
O1=C2: 1.213
C2-N3: 1.390
N3-C4: 1.389
C4:C5: 1.384
C5:C6: 1.387
C6:N7: 1.331
N7:N8: 1.331
N8:C9: 1.330
C2-N10: 1.369
N10-C11: 1.457
C11-C12: 1.521
C12-C13: 1.525
C13-C14: 1.527
C14-C15: 1.526
C15-S16: 1.807
S16-C17: 1.806
C17-C18: 1.521
C18-C19: 1.531
C19-C20: 1.529
C9:C4: 1.405
C20-C11: 1.527
C19-C14: 1.537

angle: value (degrees)
O1-C2-N3: 123.6
O1-C2-N10: 123.6
N3-C2-N10: 112.8
C2-N3-C4: 127.0
N3-C4-C5: 119.1
N3-C4-C9: 124.8
C5-C4-C9: 116.1
C4-C5-C6: 117.7
C5-C6-N7: 124.1
C6-N7-N8: 118.3
N7-N8-C9: 121.0
N8-C9-C4: 122.9
C2-N10-C11: 119.5
N10-C11-C12: 109.3